Proton affinity by substituent, calculated (gas phase, 298.15 K, machine-learned potential, ±3 kJ/mol):

substituent: molecule; product; proton affinity (kJ/mol)
- cyano: N#CCOC(=N)CC(=O)O; N#CCOC(=[NH2+])CC(=O)O; 900
- 4-(trifluoromethyl)phenyl: N=C(CC(=O)O)OCc1ccc(C(F)(F)F)cc1; [NH2+]=C(CC(=O)O)OCc1ccc(C(F)(F)F)cc1; 938
- H: COC(=N)CC(=O)O; COC(=[NH2+])CC(=O)O; 943
- silyl: N=C(CC(=O)O)OC[SiH3]; [NH2+]=C(CC(=O)O)OC[SiH3]; 949
- amino: N=C(CC(=O)O)OCN; NCOC(=[NH2+])CC(=O)O; 954
- cyclopropyl: N=C(CC(=O)O)OCC1CC1; [NH2+]=C(CC(=O)O)OCC1CC1; 959
- isopropyl: CC(C)COC(=N)CC(=O)O; CC(C)COC(=[NH2+])CC(=O)O; 959
- 2-oxopropyl: CC(=O)CCOC(=N)CC(=O)O; CC(=O)CCOC(=[NH2+])CC(=O)O; 973